# Calculated bonds broken and formed (isolated molecules, 298.15 K, bond dissociation enthalpies in kcal/mol, from a machine-learned potential, ±0.6 kcal/mol)

CC(=O)OCC(CC=O)B(O)O + C → CCC(CC=O)B(O)O + CC(=O)O
Broken: C-O in CC(=O)OCC(CC=O)B(O)O 88.2, C-H in C 104.7
Formed: C-C in CCC(CC=O)B(O)O 88.1, O-H in CC(=O)O 109.3
ΔH = 192.9 - 197.4 = -4.5 kcal/mol